Calculated effects of one substituent (isolated molecules, 298.15 K, ±0.5 kcal/mol):

**Bond dissociation enthalpy**

substituent      molecule                    product                             bond dissociation enthalpy (kcal/mol)
tert-butyl       CCc1ccc2ccc(C(C)(C)C)cc2n1  CCc1ccc2ccc(C(C)(C)C)[c]c2n1 + [H]  113.5
dimethylamino    CCc1ccc2ccc(N(C)C)cc2n1     CCc1ccc2ccc(N(C)C)[c]c2n1 + [H]     114.0
cyclopropyl      CCc1ccc2ccc(C3CC3)cc2n1     CCc1ccc2ccc(C3CC3)[c]c2n1 + [H]     114.6
methyl           CCc1ccc2ccc(C)cc2n1         CCc1ccc2ccc(C)[c]c2n1 + [H]         114.8
mercapto         CCc1ccc2ccc(S)cc2n1         CCc1ccc2ccc(S)[c]c2n1 + [H]         115.0
methoxy          CCc1ccc2ccc(OC)cc2n1        CCc1ccc2ccc(OC)[c]c2n1 + [H]        115.2
amino            CCc1ccc2ccc(N)cc2n1         CCc1ccc2ccc(N)[c]c2n1 + [H]         115.7
hydroxy          CCc1ccc2ccc(O)cc2n1         CCc1ccc2ccc(O)[c]c2n1 + [H]         115.8
bromo            CCc1ccc2ccc(Br)cc2n1        CCc1ccc2ccc(Br)[c]c2n1 + [H]        116.1
trifluoromethyl  CCc1ccc2ccc(C(F)(F)F)cc2n1  CCc1ccc2ccc(C(F)(F)F)[c]c2n1 + [H]  116.4
cyano            CCc1ccc2ccc(C#N)cc2n1       CCc1ccc2ccc(C#N)[c]c2n1 + [H]       116.7
fluoro           CCc1ccc2ccc(F)cc2n1         CCc1ccc2ccc(F)[c]c2n1 + [H]         117.6

**Deprotonation enthalpy**

substituent      molecule                  product                       deprotonation enthalpy (kcal/mol)
nitro            O=[N+]([O-])CCCCC(F)(F)F  O=[N+]([O-])[CH-]CCCC(F)(F)F  349.1
formyl           O=CCCCCC(F)(F)F           O=C[CH-]CCCC(F)(F)F           354.6
acetyl           CC(=O)CCCCC(F)(F)F        CC(=O)[CH-]CCCC(F)(F)F        357.3
methylsulfonyl   CS(=O)(=O)CCCCC(F)(F)F    CS(=O)(=O)[CH-]CCCC(F)(F)F    361.2
carboxy          O=C(O)CCCCC(F)(F)F        O=C(O)[CH-]CCCC(F)(F)F        361.7
methoxycarbonyl  COC(=O)CCCCC(F)(F)F       COC(=O)[CH-]CCCC(F)(F)F       364.6
carbamoyl        NC(=O)CCCCC(F)(F)F        NC(=O)[CH-]CCCC(F)(F)F        365.5
cyano            N#CCCCCC(F)(F)F           N#C[CH-]CCCC(F)(F)F           366.1

substituent      molecule                     product                          deprotonation enthalpy (kcal/mol)
formyl           CC(=O)ON1CC(C=O)CC1=O        CC(=O)ON1CC(C=O)[CH-]C1=O        347.6
acetoxy          CC(=O)OC1CC(=O)N(OC(C)=O)C1  CC(=O)OC1[CH-]C(=O)N(OC(C)=O)C1  348.1
mercapto         CC(=O)ON1CC(S)CC1=O          CC(=O)ON1CC(S)[CH-]C1=O          348.7
trifluoromethyl  CC(=O)ON1CC(C(F)(F)F)CC1=O   CC(=O)ON1CC(C(F)(F)F)[CH-]C1=O   348.9
carbamoyl        CC(=O)ON1CC(C(N)=O)CC1=O     CC(=O)ON1CC(C(N)=O)[CH-]C1=O     349.2
methoxy          COC1CC(=O)N(OC(C)=O)C1       COC1[CH-]C(=O)N(OC(C)=O)C1       350.7
carboxy          CC(=O)ON1CC(C(=O)O)CC1=O     CC(=O)ON1CC(C(=O)O)[CH-]C1=O     350.9
vinyl            C=CC1CC(=O)N(OC(C)=O)C1      C=CC1[CH-]C(=O)N(OC(C)=O)C1      354.1
ethynyl          C#CC1CC(=O)N(OC(C)=O)C1      C#CC1[CH-]C(=O)N(OC(C)=O)C1      354.4
amino            CC(=O)ON1CC(N)CC1=O          CC(=O)ON1CC(N)[CH-]C1=O          354.6
methyl           CC(=O)ON1CC(C)CC1=O          CC(=O)ON1CC(C)[CH-]C1=O          358.3
H                CC(=O)ON1CCCC1=O             CC(=O)ON1CC[CH-]C1=O             359.5